**Calculated bonds broken and formed (isolated molecules, 298.15 K, bond dissociation enthalpies in kcal/mol, ±0.6 kcal/mol)**

CC(C)(C)N1CCN([N+](=O)[O-])CC1 + hydrogen fluoride (F) -> O=[N+]([O-])N1CCN(F)CC1 + isobutane (CC(C)C): ΔH 45.8 kcal/mol
  broken: N-C in CC(C)(C)N1CCN([N+](=O)[O-])CC1 76.9, F-H in hydrogen fluoride (F) 136.3
  formed: N-F in O=[N+]([O-])N1CCN(F)CC1 70.6, C-H in isobutane (CC(C)C) 96.8